# Geometry and vibrations (computed, gas phase, Å, at the energy minimum)

## O=C(O)COC(=O)c1cccc(C2CC2)c1, C12H12O4

28
C12H12O4
C -2.647 0.592 -1.607
H 5.453 -0.116 -2.382
H 3.775 1.163 0.429
H -0.833 -0.060 3.019
C 3.860 0.172 -1.453
H -1.067 1.479 -2.779
C 3.239 1.182 -0.516
C -2.346 -1.086 1.765
C -1.339 0.967 -1.868
H 0.128 -0.207 0.952
H -3.427 0.813 -2.322
H -1.843 -2.988 2.803
H -0.468 -2.257 1.857
C -1.407 -2.102 2.367
H 3.318 2.172 -0.961
H -3.400 -1.307 1.853
O 5.098 0.567 -1.800
H -3.985 -0.360 -0.227
C -0.663 0.011 0.250
O 1.388 1.613 -2.274
C 1.039 1.094 -1.245
C -1.978 -0.372 0.519
C -1.625 -0.793 3.058
O 1.898 0.849 -0.226
C -2.961 -0.070 -0.424
H -2.211 -0.785 3.964
O 3.351 -0.847 -1.821
C -0.348 0.675 -0.932

Frequencies (harmonic, cm-1): 23, 38, 47, 65, 98, 102, 131, 186, 206, 290, 314, 345, 349, 386, 433, 448, 496, 515, 558, 562, 637, 658, 685, 702, 762, 775, 800, 823, 836, 869, 886, 908, 936, 942, 953, 1003, 1016, 1049, 1053, 1056, 1077, 1085, 1109, 1133, 1143, 1175, 1185, 1207, 1208, 1246, 1290, 1303, 1324, 1347, 1349, 1420, 1440, 1467, 1470, 1476, 1511, 1534, 1637, 1656, 1787, 1847, 3091, 3145, 3148, 3150, 3171, 3176, 3198, 3205, 3218, 3231, 3245, 3777
Zero-point energy: 138.8 kcal/mol
Entropy at 298.15 K (vibrations below 60 cm^-1 counted as 60): 508.0 J/(mol K)
Rotational constants (GHz): 0.935, 0.284, 0.236

## O=C(O)COC(=O)c1cccc(Cl)c1, C9H7ClO4

21
C9H7ClO4
C 0.153 -0.151 0.900
H -2.185 0.978 -2.609
O 0.465 1.896 -0.284
C -1.266 1.302 -2.128
H 0.875 -2.636 3.764
O 0.784 0.455 -3.080
C -0.132 1.223 -3.124
H 1.562 1.149 1.840
O -1.050 0.421 -1.044
H 0.422 2.032 -4.713
C -0.096 0.835 -0.181
C -0.225 -2.258 1.967
O -0.314 2.133 -4.098
C -0.500 -1.381 0.928
H -1.204 -1.651 0.156
H 2.036 -0.444 3.698
Cl -1.028 -3.790 2.015
H -1.373 2.331 -1.791
C 0.682 -1.933 2.967
C 1.068 0.190 1.893
C 1.328 -0.702 2.924

Frequencies (harmonic, cm-1): 25, 40, 48, 100, 119, 152, 202, 274, 295, 312, 357, 404, 433, 466, 498, 507, 532, 636, 656, 677, 687, 756, 769, 824, 861, 886, 921, 946, 1005, 1016, 1048, 1056, 1102, 1120, 1156, 1180, 1186, 1286, 1302, 1316, 1334, 1346, 1441, 1453, 1469, 1514, 1624, 1645, 1790, 1848, 3093, 3153, 3198, 3214, 3221, 3233, 3777
Zero-point energy: 93.6 kcal/mol
Entropy at 298.15 K (vibrations below 60 cm^-1 counted as 60): 471.1 J/(mol K)
Rotational constants (GHz): 1.295, 0.286, 0.251

## O=C(O)COC(=O)c1cccc(F)c1, C9H7FO4

21
C9H7FO4
O -0.598 0.072 1.416
C 1.046 -0.960 -1.650
C -0.257 0.359 2.757
O 1.563 -0.444 1.087
H 0.366 -0.422 3.187
C 0.452 -0.298 0.649
C 0.724 -1.182 -2.982
H -1.193 0.423 3.306
H 2.046 -1.121 -1.277
H -2.009 0.056 -0.535
C -1.239 -0.292 -1.206
O 0.652 2.449 1.962
O 0.855 1.891 4.131
H -0.848 -1.128 -4.469
C -0.571 -0.964 -3.438
H 1.482 -1.524 -3.671
H 1.298 2.750 4.148
C 0.466 1.682 2.861
C 0.063 -0.518 -0.766
F -2.774 -0.307 -2.975
C -1.524 -0.522 -2.537

Frequencies (harmonic, cm-1): 28, 41, 48, 101, 138, 160, 244, 290, 312, 331, 387, 442, 470, 498, 514, 539, 546, 638, 658, 685, 693, 768, 805, 822, 885, 912, 928, 936, 1002, 1020, 1047, 1056, 1101, 1137, 1168, 1176, 1239, 1300, 1304, 1319, 1342, 1350, 1441, 1468, 1476, 1527, 1643, 1660, 1791, 1848, 3092, 3152, 3201, 3217, 3224, 3236, 3774
Zero-point energy: 94.5 kcal/mol
Entropy at 298.15 K (vibrations below 60 cm^-1 counted as 60): 460.4 J/(mol K)
Rotational constants (GHz): 1.660, 0.332, 0.300

## O=C(O)COC(=O)c1cccc([N+](=O)[O-])c1, C9H7NO6

23
C9H7NO6
C 0.626 -0.945 -0.496
C -3.186 0.871 0.152
C -0.890 0.520 0.871
O 1.532 -0.666 0.463
C -2.964 0.049 -0.946
C -0.686 -0.300 -0.234
O -3.469 2.481 2.305
H -4.140 1.341 0.330
H 5.111 -0.416 -1.848
O 0.862 -1.649 -1.444
H -3.763 -0.134 -1.649
N -2.371 1.955 2.202
O 4.706 -0.957 -1.159
H 3.382 -1.088 1.134
H 2.776 -2.238 -0.078
O -1.451 2.094 2.993
C -1.719 -0.535 -1.140
C 3.513 -0.404 -0.882
H -1.526 -1.174 -1.989
C -2.141 1.087 1.037
C 2.821 -1.190 0.209
O 3.080 0.577 -1.413
H -0.104 0.718 1.581

Frequencies (harmonic, cm-1): 25, 36, 47, 52, 103, 112, 148, 191, 249, 293, 306, 353, 376, 429, 448, 473, 499, 521, 555, 637, 654, 670, 679, 731, 744, 787, 830, 838, 884, 910, 951, 971, 1017, 1018, 1048, 1056, 1107, 1116, 1157, 1179, 1188, 1290, 1302, 1321, 1345, 1352, 1388, 1441, 1467, 1470, 1519, 1595, 1633, 1669, 1793, 1848, 3094, 3155, 3205, 3219, 3236, 3251, 3774
Zero-point energy: 101.1 kcal/mol
Entropy at 298.15 K (vibrations below 60 cm^-1 counted as 60): 498.8 J/(mol K)
Rotational constants (GHz): 1.131, 0.258, 0.224

## O=C(O)COC(=O)c1ccccc1, C9H8O4

21
C9H8O4
C 0.958 -3.397 -0.764
H -0.767 2.537 1.857
H -1.631 -1.270 -0.240
O 1.086 1.347 0.887
C 0.214 0.577 0.571
O -0.679 2.847 -1.261
H 3.026 -2.929 -0.422
C -1.343 2.245 0.982
H 2.547 -0.613 0.355
C 0.436 -0.812 0.105
C -0.618 -1.640 -0.279
H -0.952 5.007 -0.532
H -2.405 2.320 1.203
C -0.352 -2.933 -0.714
C -1.010 3.179 -0.159
H 1.161 -4.402 -1.104
H -1.167 -3.577 -1.013
C 2.009 -2.568 -0.381
C 1.749 -1.276 0.054
O -1.166 4.457 0.232
O -1.099 0.901 0.624

Frequencies (harmonic, cm-1): 34, 42, 50, 102, 161, 168, 291, 314, 348, 410, 442, 458, 497, 524, 624, 635, 655, 696, 704, 723, 816, 830, 867, 885, 958, 1001, 1014, 1018, 1036, 1053, 1059, 1101, 1147, 1175, 1180, 1197, 1301, 1306, 1333, 1344, 1351, 1440, 1468, 1486, 1531, 1634, 1653, 1787, 1847, 3092, 3152, 3186, 3197, 3206, 3215, 3223, 3775
Zero-point energy: 99.7 kcal/mol
Entropy at 298.15 K (vibrations below 60 cm^-1 counted as 60): 443.8 J/(mol K)
Rotational constants (GHz): 2.362, 0.393, 0.373

## O=C(O)c1cccc(C(=O)OCBr)c1, C9H7BrO4

21
C9H7BrO4
C -0.347 3.047 -0.433
C -0.061 0.605 0.087
C 0.239 -0.685 -0.342
C -0.153 -2.512 2.786
H -0.856 4.097 1.016
O 0.457 -2.979 0.271
H 0.815 -0.068 -3.626
H 0.538 -3.315 2.560
C 0.234 -1.842 0.585
H 0.777 -1.941 -1.984
C 0.277 1.409 -2.168
O -0.051 -1.466 1.862
H 0.287 2.242 -2.857
H -0.014 -2.086 3.769
Br -1.930 -3.295 2.764
O -0.314 3.993 -1.178
C 0.571 0.119 -2.590
C 0.552 -0.929 -1.679
C -0.039 1.651 -0.832
O -0.675 3.160 0.869
H -0.306 0.794 1.119

Frequencies (harmonic, cm-1): 24, 37, 57, 74, 109, 143, 185, 224, 285, 352, 355, 398, 422, 461, 476, 540, 600, 642, 651, 683, 691, 744, 767, 797, 847, 872, 955, 974, 979, 1018, 1020, 1034, 1097, 1109, 1144, 1182, 1204, 1286, 1290, 1324, 1345, 1349, 1400, 1463, 1478, 1524, 1641, 1652, 1798, 1803, 3132, 3199, 3211, 3218, 3221, 3239, 3779
Zero-point energy: 93.6 kcal/mol
Entropy at 298.15 K (vibrations below 60 cm^-1 counted as 60): 481.9 J/(mol K)
Rotational constants (GHz): 1.007, 0.218, 0.189